Conformers (computed, gas phase, atoms numbered as in the SMILES, hydrogens last, from a machine-learned potential, ±0.4 kJ/mol)

**CC(=O)OCC(=O)N(C)CS**

conformer: shape | energy above the lowest (kJ/mol)
- 1: C1-C2-O4-C5 171°; C2-O4-C5-C6 -73°; O4-C5-C6-O7 -4°; C5-C6-N8-C9 17°; C6-N8-C10-S11 -80° | 0.00
- 2: C1-C2-O4-C5 171°; C2-O4-C5-C6 -75°; O4-C5-C6-O7 0°; C5-C6-N8-C9 -17°; C6-N8-C10-S11 80° | 0.09
- 3: C1-C2-O4-C5 -174°; C2-O4-C5-C6 70°; O4-C5-C6-O7 20°; C5-C6-N8-C9 176°; C6-N8-C10-S11 82° | 1.60
- 4: C1-C2-O4-C5 178°; C2-O4-C5-C6 175°; O4-C5-C6-O7 129°; C5-C6-N8-C9 -18°; C6-N8-C10-S11 82° | 6.57
- 5: C1-C2-O4-C5 177°; C2-O4-C5-C6 175°; O4-C5-C6-O7 110°; C5-C6-N8-C9 15°; C6-N8-C10-S11 -80° | 7.23

**CC(=O)OCN(C)C(=O)CC#N**

- 1: C1-C2-O4-C5 177°; C2-O4-C5-N6 -82°; O4-C5-N6-C7 -60°; C5-N6-C8-O9 -167°; N6-C8-C10-C11 57° | 0.00
- 2: C1-C2-O4-C5 -172°; C2-O4-C5-N6 163°; O4-C5-N6-C7 74°; C5-N6-C8-O9 168°; N6-C8-C10-C11 72° | 6.98
- 3: C1-C2-O4-C5 -179°; C2-O4-C5-N6 88°; O4-C5-N6-C7 -87°; C5-N6-C8-O9 6°; N6-C8-C10-C11 65° | 8.99
- 4: C1-C2-O4-C5 -180°; C2-O4-C5-N6 166°; O4-C5-N6-C7 -81°; C5-N6-C8-O9 -165°; N6-C8-C10-C11 64° | 11.28
- 5: C1-C2-O4-C5 -178°; C2-O4-C5-N6 -178°; O4-C5-N6-C7 72°; C5-N6-C8-O9 -8°; N6-C8-C10-C11 -68° | 13.52

**CC(=O)OCN(C)C(=O)CC(C)C**

- 1: C1-C2-O4-C5 178°; C2-O4-C5-N6 -85°; O4-C5-N6-C7 93°; C5-N6-C8-O9 174°; N6-C8-C10-C11 171° | 0.00
- 2: C1-C2-O4-C5 178°; C2-O4-C5-N6 -89°; O4-C5-N6-C7 89°; C5-N6-C8-O9 167°; N6-C8-C10-C11 -174° | 0.60
- 3: C1-C2-O4-C5 179°; C2-O4-C5-N6 180°; O4-C5-N6-C7 -78°; C5-N6-C8-O9 -169°; N6-C8-C10-C11 -175° | 2.67
- 4: C1-C2-O4-C5 180°; C2-O4-C5-N6 180°; O4-C5-N6-C7 -77°; C5-N6-C8-O9 -165°; N6-C8-C10-C11 171° | 2.69
- 5: C1-C2-O4-C5 -179°; C2-O4-C5-N6 -178°; O4-C5-N6-C7 -80°; C5-N6-C8-O9 -171°; N6-C8-C10-C11 -173° | 2.70

**CC(=O)OCN(C)C(=O)CC1CC1**

- 1: C1-C2-O4-C5 -180°; C2-O4-C5-N6 81°; O4-C5-N6-C7 -95°; C5-N6-C8-O9 2°; N6-C8-C10-C11 171° | 0.00
- 2: C1-C2-O4-C5 178°; C2-O4-C5-N6 179°; O4-C5-N6-C7 -80°; C5-N6-C8-O9 -169°; N6-C8-C10-C11 -176° | 0.34
- 3: C1-C2-O4-C5 179°; C2-O4-C5-N6 180°; O4-C5-N6-C7 -70°; C5-N6-C8-O9 -166°; N6-C8-C10-C11 -82° | 0.64
- 4: C1-C2-O4-C5 -179°; C2-O4-C5-N6 178°; O4-C5-N6-C7 79°; C5-N6-C8-O9 168°; N6-C8-C10-C11 -79° | 0.68
- 5: C1-C2-O4-C5 -179°; C2-O4-C5-N6 173°; O4-C5-N6-C7 70°; C5-N6-C8-O9 163°; N6-C8-C10-C11 94° | 1.16